Isomers of C13H22O2S, calculated (isolated molecules, 298.15 K, ±0.3 kcal/mol)

isomer: ΔH relative to the lowest isomer listed (kcal/mol)
- C#C[C@@H]1CCC[C@H](C(C)(C)CS(C)(=O)=O)C1: 0.0
- C#C[C@@H]1CCC[C@@H](C(C)(C)CS(C)(=O)=O)C1: 1.1